Electron affinities of radicals (computed, gas phase, 298.15 K, from a machine-learned potential, ±1.8 kJ/mol):

| radical | anion | electron affinity (kJ/mol) |
| --- | --- | --- |
| CCC[C](N)C#N | CCC[C-](N)C#N | 88.3 |
| CCCC([NH])C#N | CCCC([NH-])C#N | 161.7 |
| [O]c1cc(O)[nH]n1 | [O-]c1cc(O)[nH]n1 | 188.4 |
| O=C([CH]F)OCS | O=C([CH-]F)OCS | 190.6 |
| O=[N+]([O-])N1C=C[N]C=C1 | O=[N+]([O-])N1C=C[N-]C=C1 | 191.7 |
| C#CCC(=O)[CH]F | C#CCC(=O)[CH-]F | 194.5 |
| [O]c1cc(O)n[nH]1 | [O-]c1cc(O)n[nH]1 | 219.4 |
| C#C[CH]C(=O)CF | C#C[CH-]C(=O)CF | 229.0 |
| [CH2]S(=O)(=O)OCN | [CH2-]S(=O)(=O)OCN | 235.2 |
| OC1=CC(O)=N[N]1 | Oc1cc(O)[n-]n1 | 236.6 |
| O=C([CH]F)C[N+](=O)[O-] | O=C([CH-]F)C[N+](=O)[O-] | 240.5 |
| O=C(CF)OC[S] | O=C(CF)OC[S-] | 252.1 |
| [O]C(O)CCCO | [O-]C(O)CCCO | 288.0 |
| [C]#CCC(=O)CF | [C-]#CCC(=O)CF | 336.3 |